A relaxed molecule, calculated positions (Å). Atoms in the order of the SMILES, hydrogens last

atom x y z
C1 2.990 1.168 -1.187
C2 2.306 0.703 0.065
O3 2.589 -0.326 0.632
C4 1.202 1.611 0.610
Cl5 2.053 2.939 1.470
C6 0.244 0.900 1.551
C7 -0.655 -0.041 0.792
C8 -1.802 0.448 0.165
C9 -2.634 -0.394 -0.558
C10 -2.319 -1.750 -0.660
C11 -3.174 -2.628 -1.405
N12 -3.864 -3.335 -2.010
C13 -1.175 -2.252 -0.037
C14 -0.350 -1.397 0.681
H15 2.291 1.077 -2.021
H16 3.865 0.556 -1.380
H17 3.267 2.217 -1.103
H18 0.668 2.088 -0.211
H19 -0.354 1.653 2.062
H20 0.827 0.360 2.295
H21 -2.055 1.497 0.254
H22 -3.524 -0.013 -1.038
H23 -0.940 -3.303 -0.119
H24 0.543 -1.780 1.153

Bonds of each atom but hydrogen, with their lengths:
C1: C2 1.501, H15 1.092, H16 1.085, H17 1.088
C2: C1 1.501, O3 1.208, C4 1.530
O3: C2 1.208
C4: C2 1.530, Cl5 1.796, C6 1.519, H18 1.089
Cl5: C4 1.796
C6: C4 1.519, C7 1.507, H19 1.089, H20 1.089
C7: C6 1.507, C8 1.396, C14 1.394
C8: C7 1.396, C9 1.387, H21 1.083
C9: C8 1.387, C10 1.396, H22 1.081
C10: C9 1.396, C11 1.434, C13 1.396
C11: C10 1.434, N12 1.158
N12: C11 1.158
C13: C10 1.396, C14 1.388, H23 1.080
C14: C7 1.394, C13 1.388, H24 1.080

Double bond: C2=O3
Triple bond: C11#N12
Aromatic bonds: C7:C8, C7:C14, C8:C9, C9:C10, C10:C13, C13:C14

SMILES: CC(=O)[C@H](Cl)Cc1ccc(C#N)cc1